**Bonds broken and formed (calculated, isolated molecules, 298.15 K, bond dissociation enthalpies in kJ/mol, ±2 kJ/mol)**

C#CCC(=O)C=CCC#N + CCl (chloromethane) → C#CC (propyne) + N#CCC=CC(=O)CCl; broken C-C in C#CCC(=O)C=CCC#N 489.7, C-Cl in CCl (chloromethane) 349.7; formed C-C in C#CC (propyne) 528.0, C-Cl in N#CCC=CC(=O)CCl 312.8; ΔH 839.4 - 840.8 = -1.4 kJ/mol

COC(=O)C(N)SC + Cl (hydrogen chloride) → COC(=O)C(Cl)SC + N (ammonia); broken C-N in COC(=O)C(N)SC 309.8, Cl-H in Cl (hydrogen chloride) 431.1; formed C-Cl in COC(=O)C(Cl)SC 277.8, N-H in N (ammonia) 448.6; ΔH 740.9 - 726.4 = 14.5 kJ/mol

C#CCC(C)(C)Cl + ClCl (chlorine) → Cl (hydrogen chloride) + C#CCC(C)(Cl)CCl; broken H-C in C#CCC(C)(C)Cl 427.2, Cl-Cl in ClCl (chlorine) 242.0; formed H-Cl in Cl (hydrogen chloride) 431.1, C-Cl in C#CCC(C)(Cl)CCl 351.1; ΔH 669.2 - 782.2 = -113.0 kJ/mol